# Enthalpies of isomers (computed, isolated molecules, 298.15 K, machine-learned potential, ±0.3 kcal/mol)

## C7H8O2

| isomer | enthalpy above the lowest of these (kcal/mol) |
| --- | --- |
| C#C[C@@H]1CC[C@@H](O)C1=O | 0.0 |
| C#C[C@@H]1CC[C@H](O)C1=O | 0.7 |

## C12H9BN4O5

| isomer | enthalpy above the lowest of these (kcal/mol) |
| --- | --- |
| C#CCOC(=O)c1cc(/N=N/c2ncon2)cc(B(O)O)c1 | 0.0 |
| C#CCOC(=O)c1cc(/N=N\c2ncon2)cc(B(O)O)c1 | 10.5 |

## C7H14N2O2

| isomer | enthalpy above the lowest of these (kcal/mol) |
| --- | --- |
| NC[C@@H]1CC[C@@](O)(/C=N/O)C1 | 0.0 |
| NC[C@@H]1CC[C@@](O)(/C=N\O)C1 | 1.3 |
| NC[C@@H]1CC[C@](O)(/C=N/O)C1 | 1.6 |
| NC[C@@H]1CC[C@](O)(/C=N\O)C1 | 3.1 |

## C16H29NO2S

| isomer | enthalpy above the lowest of these (kcal/mol) |
| --- | --- |
| NS(=O)(=O)[C@@H]1CCCCC[C@@H](/C=C/C2CCCCC2)C1 | 0.0 |
| NS(=O)(=O)[C@@H]1CCCCC[C@H](/C=C/C2CCCCC2)C1 | 0.8 |
| NS(=O)(=O)[C@@H]1CCCCC[C@H](/C=C\C2CCCCC2)C1 | 0.9 |
| NS(=O)(=O)[C@@H]1CCCCC[C@@H](/C=C\C2CCCCC2)C1 | 2.6 |